Geometry and vibrations (computed, isolated molecules, Å, at the energy minimum):

c1ncc2c(n1)[C@H]1CCCC[C@H]1C2, C11H14N2:

Vibrational wavenumbers, cm⁻¹: 79, 109, 157, 213, 275, 321, 336, 393, 398, 444, 494, 526, 536, 584, 662, 704, 749, 788, 794, 851, 860, 878, 909, 928, 943, 964, 988, 1004, 1038, 1062, 1075, 1104, 1111, 1117, 1149, 1161, 1186, 1213, 1232, 1252, 1262, 1272, 1291, 1310, 1335, 1341, 1349, 1366, 1375, 1390, 1397, 1399, 1432, 1478, 1485, 1489, 1491, 1496, 1507, 1609, 1636, 2996, 3011, 3017, 3027, 3032, 3033, 3058, 3074, 3079, 3084, 3089, 3090, 3167, 3190
Zero-point energy: 618 kJ/mol
Entropy at 298.15 K (vibrations below 60 cm^-1 counted as 60): 404.1 J/(mol K)
Rotational constants (GHz): 1.540, 0.688, 0.568

27
c1ncc2c(n1)[C@H]1CCCC[C@H]1C2
C 2.420 -0.677 2.176
N 2.035 0.266 3.030
C 1.186 1.194 2.558
C 0.739 1.154 1.255
C 1.218 0.113 0.459
N 2.060 -0.815 0.891
C 0.662 0.221 -0.937
C 0.454 -1.096 -1.674
C -0.750 -1.870 -1.152
C -1.996 -0.995 -1.177
C -1.796 0.216 -0.275
C -0.605 1.077 -0.698
C -0.201 2.019 0.460
H 3.101 -1.424 2.563
H 0.871 1.959 3.258
H 1.381 0.826 -1.503
H 0.304 -0.882 -2.735
H 1.363 -1.692 -1.587
H -0.897 -2.770 -1.751
H -0.560 -2.198 -0.126
H -2.191 -0.665 -2.202
H -2.871 -1.560 -0.853
H -1.632 -0.140 0.748
H -2.692 0.840 -0.248
H -0.866 1.636 -1.597
H -1.062 2.364 1.033
H 0.325 2.899 0.083

c1ncc2c(n1)[C@H]1CCCC[C@@H]1C2, C11H14N2:

Vibrational wavenumbers, cm⁻¹: 89, 113, 189, 211, 247, 321, 338, 365, 400, 451, 468, 485, 537, 566, 640, 662, 759, 802, 813, 848, 858, 872, 904, 931, 957, 968, 990, 1004, 1068, 1075, 1087, 1103, 1116, 1132, 1141, 1171, 1210, 1216, 1226, 1254, 1260, 1283, 1293, 1314, 1325, 1333, 1345, 1369, 1375, 1382, 1394, 1410, 1434, 1480, 1489, 1492, 1493, 1497, 1507, 1603, 1639, 2958, 2989, 3018, 3020, 3024, 3025, 3034, 3072, 3079, 3083, 3096, 3100, 3168, 3190
Zero-point energy: 617 kJ/mol
Entropy at 298.15 K (vibrations below 60 cm^-1 counted as 60): 404.3 J/(mol K)
Rotational constants (GHz): 1.981, 0.561, 0.452

27
c1ncc2c(n1)[C@H]1CCCC[C@@H]1C2
C 0.283 -0.552 -3.709
N 0.590 0.712 -3.987
C 0.563 1.579 -2.961
C 0.237 1.166 -1.688
C -0.063 -0.192 -1.526
N -0.052 -1.071 -2.517
C -0.425 -0.454 -0.094
C -0.110 -1.780 0.567
C -0.556 -1.694 2.029
C 0.053 -0.496 2.764
C -0.200 0.834 2.044
C 0.285 0.707 0.615
C 0.139 1.883 -0.364
H 0.307 -1.244 -4.540
H 0.817 2.606 -3.192
H -1.509 -0.281 -0.012
H -0.609 -2.602 0.054
H 0.966 -1.967 0.509
H -0.301 -2.614 2.556
H -1.646 -1.609 2.055
H -0.339 -0.452 3.782
H 1.133 -0.643 2.849
H -1.270 1.063 2.048
H 0.307 1.647 2.565
H 1.351 0.447 0.639
H -0.845 2.350 -0.257
H 0.894 2.656 -0.229

c1ncc2c(n1)[C@H]1CCNC[C@H]1C2, C10H13N3:

Vibrational wavenumbers, cm⁻¹: 88, 110, 168, 218, 266, 305, 350, 392, 405, 445, 486, 526, 574, 635, 642, 668, 782, 785, 808, 850, 888, 901, 904, 929, 943, 974, 1002, 1034, 1054, 1082, 1100, 1113, 1134, 1165, 1184, 1201, 1202, 1226, 1232, 1239, 1261, 1308, 1321, 1332, 1336, 1349, 1354, 1383, 1397, 1427, 1432, 1479, 1484, 1486, 1497, 1503, 1511, 1607, 1637, 2936, 2939, 3035, 3042, 3044, 3069, 3073, 3090, 3098, 3100, 3168, 3190, 3544
Zero-point energy: 589 kJ/mol
Entropy at 298.15 K (vibrations below 60 cm^-1 counted as 60): 401.8 J/(mol K)
Rotational constants (GHz): 2.015, 0.575, 0.496

26
c1ncc2c(n1)[C@H]1CCNC[C@H]1C2
C 2.198 2.596 1.377
N 1.421 3.528 0.831
C 0.433 3.096 0.033
C 0.246 1.750 -0.209
C 1.135 0.874 0.417
N 2.114 1.267 1.221
C 0.774 -0.550 0.104
C -0.066 -1.129 1.253
C -0.881 -2.322 0.787
N -1.752 -1.890 -0.300
C -0.971 -1.556 -1.482
C -0.050 -0.381 -1.194
C -0.751 0.983 -1.032
H 2.991 2.952 2.021
H -0.198 3.857 -0.409
H 1.655 -1.172 -0.053
H -0.760 -0.369 1.617
H 0.592 -1.397 2.079
H -0.203 -3.132 0.472
H -1.496 -2.700 1.602
H -2.415 -2.618 -0.525
H -1.652 -1.301 -2.296
H -0.357 -2.406 -1.816
H 0.658 -0.291 -2.022
H -0.975 1.452 -1.990
H -1.689 0.860 -0.486

c1ncc2c(n1)[C@H]1CCNC[C@@H]1C2, C10H13N3:

Vibrational wavenumbers, cm⁻¹: 91, 118, 189, 224, 252, 336, 350, 368, 402, 455, 480, 486, 542, 581, 640, 665, 760, 787, 813, 834, 880, 889, 914, 947, 975, 1001, 1007, 1014, 1087, 1099, 1116, 1125, 1137, 1161, 1167, 1185, 1212, 1220, 1240, 1259, 1267, 1302, 1313, 1321, 1329, 1336, 1364, 1386, 1399, 1430, 1436, 1481, 1486, 1490, 1494, 1506, 1512, 1604, 1639, 2933, 2936, 2953, 3019, 3030, 3052, 3077, 3090, 3102, 3106, 3168, 3191, 3547
Zero-point energy: 588 kJ/mol
Entropy at 298.15 K (vibrations below 60 cm^-1 counted as 60): 401.5 J/(mol K)
Rotational constants (GHz): 2.029, 0.560, 0.452

26
c1ncc2c(n1)[C@H]1CCNC[C@@H]1C2
C -0.625 3.599 -0.260
N -1.481 3.476 -1.268
C -1.660 2.240 -1.763
C -0.987 1.159 -1.236
C -0.115 1.421 -0.173
N 0.090 2.628 0.331
C 0.554 0.143 0.239
C 0.978 -0.128 1.666
C 1.534 -1.550 1.703
N 0.544 -2.507 1.207
C 0.152 -2.274 -0.183
C -0.468 -0.895 -0.236
C -0.992 -0.317 -1.558
H -0.489 4.597 0.135
H -2.361 2.145 -2.583
H 1.445 0.046 -0.402
H 1.734 0.583 1.998
H 0.118 -0.048 2.333
H 2.460 -1.572 1.107
H 1.791 -1.832 2.723
H 0.898 -3.447 1.313
H 1.004 -2.315 -0.881
H -0.561 -3.046 -0.475
H -1.294 -0.881 0.482
H -0.296 -0.528 -2.377
H -1.972 -0.697 -1.841

c1ncc2c(n1)[C@H]1CCSC[C@H]1CC2, C11H14N2S:

Vibrational wavenumbers, cm⁻¹: 72, 90, 133, 194, 202, 258, 286, 308, 323, 378, 411, 426, 463, 512, 563, 612, 623, 665, 684, 728, 759, 800, 822, 837, 866, 869, 942, 955, 983, 1004, 1010, 1016, 1049, 1052, 1095, 1107, 1144, 1158, 1188, 1193, 1209, 1225, 1241, 1254, 1271, 1289, 1295, 1315, 1329, 1336, 1347, 1374, 1380, 1397, 1411, 1436, 1465, 1473, 1480, 1487, 1491, 1510, 1603, 1624, 2986, 3023, 3028, 3033, 3037, 3040, 3049, 3074, 3087, 3097, 3100, 3110, 3150, 3188
Zero-point energy: 622 kJ/mol
Entropy at 298.15 K (vibrations below 60 cm^-1 counted as 60): 433.7 J/(mol K)
Rotational constants (GHz): 1.453, 0.416, 0.351

28
c1ncc2c(n1)[C@H]1CCSC[C@H]1CC2
C 2.520 -1.341 -2.130
N 3.464 -0.487 -1.730
C 3.051 0.462 -0.891
C 1.737 0.579 -0.448
C 0.846 -0.379 -0.931
N 1.241 -1.343 -1.774
C -0.595 -0.418 -0.496
C -0.779 -1.596 0.473
C -2.214 -1.749 0.950
S -2.777 -0.304 1.876
C -2.474 0.904 0.569
C -1.032 0.937 0.076
C -0.037 1.421 1.126
C 1.313 1.693 0.473
H 2.833 -2.117 -2.817
H 3.805 1.164 -0.551
H -1.192 -0.635 -1.387
H -0.124 -1.474 1.338
H -0.465 -2.503 -0.048
H -2.887 -1.912 0.105
H -2.310 -2.598 1.624
H -2.757 1.874 0.979
H -3.148 0.686 -0.263
H -1.007 1.656 -0.752
H -0.408 2.332 1.600
H 0.062 0.676 1.915
H 2.084 1.855 1.227
H 1.250 2.617 -0.110

c1ncc2c(n1)[C@H]1NCC[C@H]21, C8H9N3:

Vibrational wavenumbers, cm⁻¹: 104, 152, 164, 236, 344, 390, 407, 489, 550, 620, 673, 690, 752, 802, 842, 869, 897, 909, 939, 960, 996, 1000, 1022, 1071, 1094, 1128, 1162, 1179, 1200, 1209, 1239, 1261, 1282, 1289, 1328, 1342, 1391, 1398, 1418, 1432, 1451, 1505, 1522, 1625, 1627, 2939, 3033, 3054, 3074, 3103, 3133, 3186, 3195, 3541
Zero-point energy: 432 kJ/mol
Entropy at 298.15 K (vibrations below 60 cm^-1 counted as 60): 370.5 J/(mol K)
Rotational constants (GHz): 3.231, 0.794, 0.655

20
c1ncc2c(n1)[C@H]1NCC[C@H]21
C 0.768 2.657 1.983
N 0.288 3.326 0.943
C -0.187 2.627 -0.115
C -0.136 1.259 -0.059
C 0.434 0.677 1.088
N 0.894 1.314 2.137
C 0.436 -0.703 0.418
N -0.077 -2.039 0.623
C -0.431 -2.432 -0.799
C -0.468 -1.132 -1.690
C -0.574 -0.121 -0.566
H 1.116 3.257 2.812
H -0.582 3.204 -0.941
H 1.416 -0.720 -0.084
H 0.627 -2.670 0.979
H 0.291 -3.144 -1.198
H -1.408 -2.911 -0.789
H -1.308 -1.156 -2.379
H 0.454 -1.020 -2.259
H -1.554 -0.273 -0.105